Heats of reaction (computed, gas phase, 298.15 K, from a machine-learned potential, ±0.9 kcal/mol):

reaction	ΔH (kcal/mol)	Gibbs energy of reaction (kcal/mol)
N#Cc1ccc(C2C(=O)OCC2N)cc1 + O[N+](=O)[O-] -> N#Cc1ccc(C2C(=O)OCC2N)c([N+](=O)[O-])c1 + O	-25.8	-23.8
N#Cc1ccc(C2C(=O)OCC2N)cc1 + O -> NC(=O)c1ccc(C2C(=O)OCC2N)cc1	-18.1	-6.6